Conformers, calculated (gas phase, atoms numbered as in the SMILES, hydrogens last, from a machine-learned potential, ±0.004 eV)

C=CO[C@H](/C=C/c1ccncc1)CCO

{"conformer": "1", "shape": "C1-C2-O3-C4 7°; C2-O3-C4-C5 -80°; O3-C4-C5-C6 -9°; C5-C6-C7-C8 -8°; O3-C4-C13-C14 -58°", "energy_above_the_lowest_ev": 0.000}
{"conformer": "2", "shape": "C1-C2-O3-C4 8°; C2-O3-C4-C5 -81°; O3-C4-C5-C6 -6°; C5-C6-C7-C8 -168°; O3-C4-C13-C14 59°", "energy_above_the_lowest_ev": 0.007}
{"conformer": "3", "shape": "C1-C2-O3-C4 7°; C2-O3-C4-C5 -80°; O3-C4-C5-C6 -7°; C5-C6-C7-C8 -9°; O3-C4-C13-C14 57°", "energy_above_the_lowest_ev": 0.007}
{"conformer": "4", "shape": "C1-C2-O3-C4 7°; C2-O3-C4-C5 -83°; O3-C4-C5-C6 -3°; C5-C6-C7-C8 18°; O3-C4-C13-C14 -58°", "energy_above_the_lowest_ev": 0.020}
{"conformer": "5", "shape": "C1-C2-O3-C4 -11°; C2-O3-C4-C5 -131°; O3-C4-C5-C6 1°; C5-C6-C7-C8 -169°; O3-C4-C13-C14 -68°", "energy_above_the_lowest_ev": 0.058}

C=CO[C@H](/C=C\c1ccncc1)CCO

{"conformer": "1", "shape": "C1-C2-O3-C4 0°; C2-O3-C4-C5 -77°; O3-C4-C5-C6 137°; C5-C6-C7-C8 35°; O3-C4-C13-C14 -72°", "energy_above_the_lowest_ev": 0.000}
{"conformer": "2", "shape": "C1-C2-O3-C4 0°; C2-O3-C4-C5 -76°; O3-C4-C5-C6 132°; C5-C6-C7-C8 -139°; O3-C4-C13-C14 -58°", "energy_above_the_lowest_ev": 0.025}
{"conformer": "3", "shape": "C1-C2-O3-C4 0°; C2-O3-C4-C5 -77°; O3-C4-C5-C6 133°; C5-C6-C7-C8 41°; O3-C4-C13-C14 61°", "energy_above_the_lowest_ev": 0.059}
{"conformer": "4", "shape": "C1-C2-O3-C4 166°; C2-O3-C4-C5 -70°; O3-C4-C5-C6 130°; C5-C6-C7-C8 -141°; O3-C4-C13-C14 58°", "energy_above_the_lowest_ev": 0.116}
{"conformer": "5", "shape": "C1-C2-O3-C4 3°; C2-O3-C4-C5 -77°; O3-C4-C5-C6 -7°; C5-C6-C7-C8 -57°; O3-C4-C13-C14 58°", "energy_above_the_lowest_ev": 0.130}

C#C[C@H](C)CCCN

{"conformer": "1", "shape": "C2-C3-C5-C6 -61°; C3-C5-C6-C7 -180°; C5-C6-C7-N8 64°; C6-C7-N8-H20 69°", "energy_above_the_lowest_ev": 0.000}
{"conformer": "2", "shape": "C2-C3-C5-C6 -63°; C3-C5-C6-C7 179°; C5-C6-C7-N8 177°; C6-C7-N8-H20 63°", "energy_above_the_lowest_ev": 0.005}
{"conformer": "3", "shape": "C2-C3-C5-C6 -60°; C3-C5-C6-C7 -178°; C5-C6-C7-N8 -62°; C6-C7-N8-H20 177°", "energy_above_the_lowest_ev": 0.006}
{"conformer": "4", "shape": "C2-C3-C5-C6 -57°; C3-C5-C6-C7 -57°; C5-C6-C7-N8 -60°; C6-C7-N8-H20 68°", "energy_above_the_lowest_ev": 0.021}
{"conformer": "5", "shape": "C2-C3-C5-C6 -55°; C3-C5-C6-C7 -74°; C5-C6-C7-N8 66°; C6-C7-N8-H20 176°", "energy_above_the_lowest_ev": 0.024}